Computed positions (Å), a relaxed molecule. Atoms in the order of the SMILES, hydrogens last

C/C(S)=C\c1ccc(C(F)(F)F)cc1:

C1: at (-0.975, -2.476, -1.456)
C2: at (0.467, -2.570, -1.064)
S3: at (1.343, -4.001, -1.615)
C4: at (1.165, -1.656, -0.370)
C5: at (0.689, -0.329, 0.050)
C6: at (1.032, 0.147, 1.320)
C7: at (0.607, 1.392, 1.757)
C8: at (-0.159, 2.192, 0.915)
C9: at (-0.669, 3.518, 1.388)
F10: at (0.071, 4.019, 2.382)
F11: at (-0.686, 4.427, 0.406)
F12: at (-1.928, 3.427, 1.848)
C13: at (-0.488, 1.748, -0.361)
C14: at (-0.062, 0.499, -0.789)
H15: at (-1.476, -1.663, -0.938)
H16: at (-1.484, -3.407, -1.204)
H17: at (-1.078, -2.333, -2.531)
H18: at (0.308, -4.848, -1.573)
H19: at (2.172, -1.913, -0.064)
H20: at (1.631, -0.474, 1.972)
H21: at (0.874, 1.745, 2.742)
H22: at (-1.061, 2.383, -1.022)
H23: at (-0.291, 0.175, -1.795)

Bonds of each atom but hydrogen, with their lengths:
C1: C2 1.497, H15 1.086, H16 1.091, H17 1.089
C2: C1 1.497, S3 1.766, C4 1.343
S3: C2 1.766, H18 1.338
C4: C2 1.343, C5 1.471, H19 1.083
C5: C4 1.471, C6 1.399, C14 1.398
C6: C5 1.399, C7 1.386, H20 1.081
C7: C6 1.386, C8 1.391, H21 1.080
C8: C7 1.391, C9 1.497, C13 1.391
C9: C8 1.497, F10 1.337, F11 1.338, F12 1.343
F10: C9 1.337
F11: C9 1.338
F12: C9 1.343
C13: C8 1.391, C14 1.387, H22 1.081
C14: C5 1.398, C13 1.387, H23 1.081

Double bond: C2=C4
Aromatic bonds: C5:C6, C5:C14, C6:C7, C7:C8, C8:C13, C13:C14

C2=C4 E: S3 and C5 on opposite sides